Calculated positions (Å), relaxed positions (Å), forces (eV/Å, ±0.009) and work on the way back, half of force times distance (eV), a distorted molecule. Atoms in the order of the SMILES, hydrogens last

## C=CCC[C@@H](C=O)C(C)(C)C

29
positions, relaxed positions, forces, work
C 3.309 -1.698 0.074 3.287 -1.687 0.074 1.301 0.126 -2.289 -0.014
C 2.511 -1.338 1.033 2.505 -1.301 1.082 -1.247 1.728 2.575 0.099
C 2.081 0.110 1.332 2.079 0.111 1.329 -0.291 -1.423 -0.897 0.001
C 0.569 0.266 1.262 0.563 0.306 1.227 0.256 3.068 -1.843 0.093
C -0.016 -0.103 -0.101 0.022 -0.084 -0.149 2.522 0.924 -1.479 0.092
C -0.169 -1.568 -0.221 -0.183 -1.583 -0.240 -0.932 -1.395 -1.092 0.027
O -0.617 -2.243 0.678 -0.594 -2.265 0.670 0.231 -0.263 0.060 0.005
C -1.273 0.627 -0.544 -1.300 0.639 -0.546 -1.919 1.027 1.418 0.031
C -1.032 2.151 -0.762 -1.010 2.119 -0.790 0.859 -1.611 -0.180 0.038
C -2.378 0.490 0.571 -2.354 0.493 0.549 1.283 0.001 -0.916 0.025
C -1.858 0.037 -1.810 -1.845 0.045 -1.847 1.829 3.322 -1.912 0.061
H 3.723 -0.958 -0.657 3.686 -0.970 -0.632 -0.418 -0.745 0.750 0.022
H 3.546 -2.737 -0.088 3.555 -2.724 -0.065 0.178 -0.088 -0.032 0.000
H 2.138 -2.047 1.777 2.116 -2.049 1.765 0.053 -0.066 -0.451 0.002
H 2.548 0.779 0.629 2.579 0.768 0.614 0.210 0.258 -0.422 0.005
H 2.373 0.433 2.303 2.400 0.418 2.328 0.488 -0.035 0.887 0.018
H 0.350 1.378 1.409 0.335 1.350 1.441 0.144 -1.509 0.209 0.023
H 0.085 -0.306 1.968 0.058 -0.295 1.984 -1.016 -1.055 1.863 0.023
H 0.778 0.164 -0.880 0.760 0.176 -0.916 -0.800 -0.197 0.729 -0.007
H -0.005 -2.053 -1.254 0.028 -2.043 -1.220 0.071 0.621 1.169 0.024
H -1.946 2.612 -1.084 -1.925 2.629 -1.092 -0.374 0.331 -0.015 -0.001
H -0.608 2.639 0.107 -0.634 2.617 0.102 -0.205 0.122 0.197 0.001
H -0.294 2.211 -1.554 -0.275 2.244 -1.587 0.114 0.376 -0.313 0.012
H -2.061 0.979 1.477 -2.043 0.984 1.470 0.031 0.183 0.340 0.000
H -2.534 -0.553 0.770 -2.552 -0.555 0.773 -0.284 -0.471 0.212 0.003
H -3.279 0.945 0.208 -3.287 0.955 0.222 -0.538 0.197 -0.074 0.003
H -1.086 0.057 -2.640 -1.093 0.066 -2.639 -0.768 0.044 0.746 0.003
H -2.149 -0.919 -1.713 -2.177 -0.987 -1.717 -1.056 -3.457 0.536 0.131
H -2.724 0.609 -2.172 -2.704 0.625 -2.187 0.280 -0.014 0.224 0.001

Sum of the work: 0.721 eV. Energy above the relaxed shape: 0.710 eV